# Bonds broken and formed, computed (gas phase, 298.15 K, bond dissociation enthalpies in kJ/mol, from a machine-learned potential, ±1.9 kJ/mol)

NCC#CCC1CC1 + [H][H] → CC#CCC1CC1 + N
Broken: C-N in NCC#CCC1CC1 307.1, H-H in [H][H] 435.4
Formed: C-H in CC#CCC1CC1 379.5, N-H in N 448.6
ΔH = 742.5 - 828.1 = -85.6 kJ/mol